## Reaction thermochemistry (computed, gas phase, 298.15 K, ±2 to 6 kJ/mol)

reaction	heat of reaction (kJ/mol)	Gibbs energy of reaction (kJ/mol)
CS(=O)(=O)C1C(=O)NC(=O)C1c1ccc(Cl)o1 + Cl → CS(=O)(=O)C1C(=O)NC(=O)C1c1ccco1 + ClCl	109	106
CS(=O)(=O)C1C(=O)NC(=O)C1c1occc1[N+](=O)[O-] + O → CS(=O)(=O)C1C(=O)NC(=O)C1c1ccco1 + O[N+](=O)[O-]	119	109
CS(=O)(=O)C1(Cl)C(=O)NC(=O)C1c1ccco1 + Cl → CS(=O)(=O)C1C(=O)NC(=O)C1c1ccco1 + ClCl	96	91
CS(=O)(=O)C1C(=O)NC(=O)C1c1ccc([N+](=O)[O-])o1 + O → CS(=O)(=O)C1C(=O)NC(=O)C1c1ccco1 + O[N+](=O)[O-]	103	96
Cc1c[nH]c2c(Cl)c(C3CC3)ccc12 + Cl → Cc1c[nH]c2cc(C3CC3)ccc12 + ClCl	127	125
Cc1c[nH]c2cc(C3CC3Cl)ccc12 + Cl → Cc1c[nH]c2cc(C3CC3)ccc12 + ClCl	117	116
Cc1c[nH]c2cc(C3(Cl)CC3)ccc12 + Cl → Cc1c[nH]c2cc(C3CC3)ccc12 + ClCl	122	119
Cc1c[nH]c2cc(C3CC3)c([N+](=O)[O-])cc12 + O → Cc1c[nH]c2cc(C3CC3)ccc12 + O[N+](=O)[O-]	124	118
CN(C)c1oc(O)c(C(N)=O)c1[N+](=O)[O-] + O → CN(C)c1cc(C(N)=O)c(O)o1 + O[N+](=O)[O-]	125	116
CN(C)c1oc(O)c(C(N)=O)c1Cl + Cl → CN(C)c1cc(C(N)=O)c(O)o1 + ClCl	107	104
CN(C)c1cc(C(=O)O)c(O)o1 + N → CN(C)c1cc(C(N)=O)c(O)o1 + O	-7	-8
Cc1cc(N(C)C)oc1O + NC=O → CN(C)c1cc(C(N)=O)c(O)o1 + C	-78	-63
Nc1cc(S(=O)(=O)NC2(NC3CCCCN3)CCNCNC2Cl)[nH]n1 + Cl → Nc1cc(S(=O)(=O)NC2(NC3CCCCN3)CCNCNC2)[nH]n1 + ClCl	115	113
Nc1n[nH]c(S(=O)(=O)NC2(NC3CCCCN3)CCNCNC2)c1[N+](=O)[O-] + O → Nc1cc(S(=O)(=O)NC2(NC3CCCCN3)CCNCNC2)[nH]n1 + O[N+](=O)[O-]	123	115
Nc1cc(S(=O)(=O)NC2(NC3CCCCN3)CNCNC(Cl)C2)[nH]n1 + Cl → Nc1cc(S(=O)(=O)NC2(NC3CCCCN3)CCNCNC2)[nH]n1 + ClCl	124	122
Nc1n[nH]c(S(=O)(=O)NC2(NC3CCCCN3)CCNCNC2)c1Cl + Cl → Nc1cc(S(=O)(=O)NC2(NC3CCCCN3)CCNCNC2)[nH]n1 + ClCl	98	94
CC(C)C(=O)C(Cl)C(=O)O + Cl → CC(C)C(=O)CC(=O)O + ClCl	94	93
CC(C)(Cl)C(=O)CC(=O)O + Cl → CC(C)C(=O)CC(=O)O + ClCl	126	123
CC(C)C=O + CCC(=O)O → CC(C)C(=O)CC(=O)O + C	-29	-16
COC(O)(CC(=O)O)C(C)C → CC(C)C(=O)CC(=O)O + CO	50	-7
OB(O)C(O)Cc1ccc(C(F)(F)F)cc1 → OB(O)C=Cc1ccc(C(F)(F)F)cc1 + O	26	-23
OB(O)CC(O)c1ccc(C(F)(F)F)cc1 → OB(O)C=Cc1ccc(C(F)(F)F)cc1 + O	38	-12
O=[N+]([O-])c1cc(C(F)(F)F)ccc1C=CB(O)O + O → OB(O)C=Cc1ccc(C(F)(F)F)cc1 + O[N+](=O)[O-]	103	96
OB(O)CC(Br)c1ccc(C(F)(F)F)cc1 → OB(O)C=Cc1ccc(C(F)(F)F)cc1 + Br	55	8
CCC(C)NC(C)=O → CC(=O)NC1CC1C + [H][H]	158	124
CCCCNC(C)=O → CC(=O)NC1CC1C + [H][H]	147	112
CC(=O)NC1(Cl)CC1C + Cl → CC(=O)NC1CC1C + ClCl	124	117
CC(=O)O + CC1CC1N → CC(=O)NC1CC1C + O	-18	-15
CN(C)c1ccc2cc([N+](=O)[O-])c(S(C)(=O)=O)nc2c1 + O → CN(C)c1ccc2ccc(S(C)(=O)=O)nc2c1 + O[N+](=O)[O-]	87	80
CN(C)c1cc2nc(S(C)(=O)=O)ccc2cc1[N+](=O)[O-] + O → CN(C)c1ccc2ccc(S(C)(=O)=O)nc2c1 + O[N+](=O)[O-]	97	89
CN(C)c1ccc2ccc(S(=O)(=O)CCl)nc2c1 + Cl → CN(C)c1ccc2ccc(S(C)(=O)=O)nc2c1 + ClCl	98	94
CN(C)c1ccc2cc(Cl)c(S(C)(=O)=O)nc2c1 + Cl → CN(C)c1ccc2ccc(S(C)(=O)=O)nc2c1 + ClCl	102	99
CP(C)C(Cl)S(=O)(=O)O + Cl → CP(C)CS(=O)(=O)O + ClCl	97	94
CP(CCl)CS(=O)(=O)O + Cl → CP(C)CS(=O)(=O)O + ClCl	112	109
COCc1nc(Cl)no1 + Cl → COCc1ncno1 + ClCl	106	104
COCc1nc([N+](=O)[O-])no1 + O → COCc1ncno1 + O[N+](=O)[O-]	73	68
COC + Cc1ncno1 → COCc1ncno1 + C	-3	5
ClCOCc1ncno1 + Cl → COCc1ncno1 + ClCl	132	128
C#N + Cc1cccc(S(=O)(=O)NCCO)c1 → N#Cc1cccc(S(=O)(=O)NCCO)c1 + C	-26	-22
N#Cc1cccc(S(=O)(=O)NC(Cl)CO)c1 + Cl → N#Cc1cccc(S(=O)(=O)NCCO)c1 + ClCl	136	134
C=CNS(=O)(=O)c1cccc(C#N)c1 + O → N#Cc1cccc(S(=O)(=O)NCCO)c1	-32	18
N#Cc1ccc([N+](=O)[O-])c(S(=O)(=O)NCCO)c1 + O → N#Cc1cccc(S(=O)(=O)NCCO)c1 + O[N+](=O)[O-]	91	85